## Conformers of C[C@H]1CC[C@H](C[C@H](C[C@H]2CCCC[C@H]2[C@@H](C)CCl)C(N)=O)C1 (calculated, isolated molecules, atoms numbered as in the SMILES, hydrogens last, ±0.4 kJ/mol)

conformer: shape | relative energy (kJ/mol)
1: C4-C5-C6-C7 69°; C5-C6-C7-C8 53°; C6-C7-C8-C9 53°; C7-C8-C9-C10 51°; C13-C14-C15-C16 47°; C8 on C9 axial; C15 on C14 equatorial | 0.0
2: C4-C5-C6-C7 62°; C5-C6-C7-C8 -179°; C6-C7-C8-C9 179°; C7-C8-C9-C10 179°; C13-C14-C15-C16 159°; C8 on C9 equatorial; C15 on C14 axial | 4.0
3: C4-C5-C6-C7 179°; C5-C6-C7-C8 -55°; C6-C7-C8-C9 -49°; C7-C8-C9-C10 163°; C13-C14-C15-C16 -79°; C8 on C9 equatorial; C15 on C14 axial | 14.8